# Heats of reaction, calculated (isolated molecules, 298.15 K, from a machine-learned potential, ±3 kJ/mol)

reaction: type, reaction enthalpy (kJ/mol), Gibbs energy of reaction (kJ/mol)
C#CCC(=O)CC(=O)C=O + hydroxylamine (NO) = C#CCC(=O)CC(=O)C=NO + water (O): oxime formation, -72.9, -65.0
C#CCC(=O)CC(=O)CCO + methanol (CO) = C#CCC(O)(CC(=O)CCO)OC: addition of methanol to the carbonyl group, -51.3, 8.2
C#CCC(=O)CC(=O)CF + hydrogen ([H][H]) = C#CCC(O)CC(=O)CF: hydrogenation of the C=O bond, -78.7, -41.1
C#CCC(=O)CC(=O)c1ccc(Cl)cc1 + chlorine (ClCl) = C#CCC(=O)C(Cl)C(=O)c1ccc(Cl)cc1 + hydrogen chloride (Cl): chlorination of a saturated carbon, -100.5, -96.9
C=C(C)C(=O)CC(=O)OC + hydrogen bromide (Br) = COC(=O)CC(=O)C(C)CBr: addition of hydrogen bromide to the C=C bond, -59.9, -14.3
C=CC(=O)CC(=O)C(F)(F)F + hydrogen ([H][H]) = C=CC(O)CC(=O)C(F)(F)F: hydrogenation of the C=O bond, -69.9, -33.0